Computed reaction energies (isolated molecules, 298.15 K, ±0.7 kcal/mol)

| reaction | type | ΔH (kcal/mol) | ΔG (kcal/mol) |
| --- | --- | --- | --- |
| CC#Cc1ccc(CC#N)o1 + chlorine (ClCl) → CC#Cc1cc(Cl)c(CC#N)o1 + hydrogen chloride (Cl) | chlorination of the aromatic ring | -25.3 | -25.0 |
| CC#Cc1ccc(CC#N)o1 + chlorine (ClCl) → CC#Cc1ccc(C(Cl)C#N)o1 + hydrogen chloride (Cl) | chlorination of a saturated carbon | -22.0 | -21.4 |
| CC#Cc1ccc(CC#N)o1 + methane (C) → propyne (C#CC) + Cc1ccc(CC#N)o1 | exchange of groups with methane | 5.8 | 5.2 |
| CC#Cc1ccc(CC#N)o1 + nitric acid (O[N+](=O)[O-]) → CC#Cc1oc(CC#N)cc1[N+](=O)[O-] + water (O) | nitration of the aromatic ring with nitric acid | -24.5 | -23.2 |
| C=CC1CCN(F)C1 + water (O) → OCCC1CCN(F)C1 | addition of water to the C=C bond | -8.4 | 2.9 |
| C=CC1CCN(F)C1 + hydrogen ([H][H]) → CCC1CCN(F)C1 | hydrogenation of the C=C bond | -30.0 | -21.2 |
| C=CC1CCN(F)C1 + hydrogen bromide (Br) → FN1CCC(CCBr)C1 | addition of hydrogen bromide to the C=C bond | -17.3 | -6.1 |
| C=CC1CCN(F)C1 + chlorine (ClCl) → C=CC1CCN(F)C1Cl + hydrogen chloride (Cl) | chlorination of a saturated carbon | -29.3 | -28.4 |
| CSc1cccc(NCCl)c1 + chlorine (ClCl) → CSc1ccc(Cl)c(NCCl)c1 + hydrogen chloride (Cl) | chlorination of the aromatic ring | -29.5 | -29.2 |
| CSc1cccc(NCCl)c1 + hydrogen peroxide (OO) → CS(=O)c1cccc(NCCl)c1 + water (O) | oxidation of the sulfur atom with hydrogen peroxide | -51.2 | -49.6 |
| CSc1cccc(NCCl)c1 + nitric acid (O[N+](=O)[O-]) → CSc1ccc([N+](=O)[O-])c(NCCl)c1 + water (O) | nitration of the aromatic ring with nitric acid | -32.5 | -30.6 |
| CSc1cccc(NCCl)c1 + nitric acid (O[N+](=O)[O-]) → CSc1cc(NCCl)ccc1[N+](=O)[O-] + water (O) | nitration of the aromatic ring with nitric acid | -25.6 | -24.1 |
| BrCNCC1CC1 + hydrogen ([H][H]) → CC(C)CNCBr | opening of the three-membered ring with hydrogen | -37.2 | -29.7 |
| BrCNCC1CC1 + chlorine (ClCl) → ClC1(CNCBr)CC1 + hydrogen chloride (Cl) | chlorination of a saturated carbon | -29.3 | -28.8 |
| BrCNCC1CC1 + chlorine (ClCl) → ClC(Br)NCC1CC1 + hydrogen chloride (Cl) | chlorination of a saturated carbon | -26.0 | -25.7 |
| BrCNCC1CC1 + methane (C) → methylcyclopropane (CC1CC1) + CNCBr | exchange of groups with methane | 5.2 | 2.8 |
| CSC1CCC(Cc2ccccc2)CC1 + chlorine (ClCl) → CSC1CCC(Cl)(Cc2ccccc2)CC1 + hydrogen chloride (Cl) | chlorination of a saturated carbon | -33.0 | -31.6 |
| CSC1CCC(Cc2ccccc2)CC1 + chlorine (ClCl) → CSC1CCC(Cc2ccccc2Cl)CC1 + hydrogen chloride (Cl) | chlorination of the aromatic ring | -30.2 | -29.2 |
| CSC1CCC(Cc2ccccc2)CC1 + chlorine (ClCl) → ClCSC1CCC(Cc2ccccc2)CC1 + hydrogen chloride (Cl) | chlorination of a saturated carbon | -25.8 | -24.4 |
| CSC1CCC(Cc2ccccc2)CC1 + hydrogen peroxide (OO) → CS(=O)C1CCC(Cc2ccccc2)CC1 + water (O) | oxidation of the sulfur atom with hydrogen peroxide | -52.5 | -50.8 |
| ClCc1nccnn1 + chlorine (ClCl) → ClCc1ncc(Cl)nn1 + hydrogen chloride (Cl) | chlorination of the aromatic ring | -28.1 | -27.6 |
| ClCc1nccnn1 + water (O) → OCc1nccnn1 + hydrogen chloride (Cl) | exchange of chlorine for hydroxyl | 2.5 | 3.2 |
| ClCc1nccnn1 + nitric acid (O[N+](=O)[O-]) → O=[N+]([O-])c1cnc(CCl)nn1 + water (O) | nitration of the aromatic ring with nitric acid | -22.6 | -21.3 |
| ClCc1nccnn1 + nitric acid (O[N+](=O)[O-]) → O=[N+]([O-])c1cnnc(CCl)n1 + water (O) | nitration of the aromatic ring with nitric acid | -23.6 | -22.2 |
| O=C(O)CCC=C=Cc1ccc([N+](=O)[O-])cc1 + methane (C) → CC=C=Cc1ccc([N+](=O)[O-])cc1 + propionic acid (CCC(=O)O) | exchange of groups with methane | 2.9 | -0.6 |
| O=C(O)CCC=C=Cc1ccc([N+](=O)[O-])cc1 + bromine (BrBr) → O=C(O)CCC=C(Br)C(Br)c1ccc([N+](=O)[O-])cc1 | addition of bromine to the C=C bond | -33.6 | -21.1 |
| O=C(O)CCC=C=Cc1ccc([N+](=O)[O-])cc1 + hydrogen chloride (Cl) → O=C(O)CCC=C(Cl)Cc1ccc([N+](=O)[O-])cc1 | addition of hydrogen chloride to the C=C bond | -24.2 | -12.9 |
| O=C(O)CCC=C=Cc1ccc([N+](=O)[O-])cc1 + chlorine (ClCl) → O=C(O)CCC=C=Cc1ccc([N+](=O)[O-])c(Cl)c1 + hydrogen chloride (Cl) | chlorination of the aromatic ring | -22.4 | -21.3 |